Calculated enthalpies of isomers of C9H9NO4S (isolated molecules, 298.15 K, from a machine-learned potential, ±0.2 kcal/mol)

isomer: relative enthalpy (kcal/mol)
COC(=O)[C@H]1CS[C@@H]2Oc3oncc3[C@@H]21: 0.0
COC(=O)[C@H]1CS[C@H]2Oc3oncc3[C@H]21: 0.1
COC(=O)[C@H]1CS[C@H]2Oc3oncc3[C@@H]21: 19.2
COC(=O)[C@H]1CS[C@@H]2Oc3oncc3[C@H]21: 19.3